Computed proton affinities (isolated molecules, 298.15 K, from a machine-learned potential, ±2 kJ/mol)

**C=CC(OC(C)=O)C(C)=O**

ion formed: atom | proton affinity (kJ/mol)
C=CC(OC(C)=[OH+])C(C)=O: O | 853.8
C=CC([OH+]C(C)=O)C(C)=O: O | 782.3

**C=CC(OC(C)=O)C1CC1**

C=CC(OC(C)=[OH+])C1CC1: O | 852.2
C=CC([OH+]C(C)=O)C1CC1: O | 782.9